Computed reaction enthalpies from bond strengths (isolated molecules, 298.15 K, bond dissociation enthalpies in kcal/mol, from a machine-learned potential, ±0.5 kcal/mol)

C=CC(C)C + ammonia (N) → C=CN + propane (CCC): ΔH 5.4 kcal/mol
  broken: C-C in C=CC(C)C 98.7, N-H in ammonia (N) 107.2
  formed: C-N in C=CN 102.1, C-H in propane (CCC) 98.4

O=C(S)COC(F)(F)F + hydrogen bromide (Br) → FC(F)(F)OCBr + O=CS: ΔH 11.4 kcal/mol
  broken: C-C in O=C(S)COC(F)(F)F 77.9, Br-H in hydrogen bromide (Br) 87.2
  formed: C-Br in FC(F)(F)OCBr 67.2, C-H in O=CS 86.5